## Conformers, calculated (isolated molecules, atoms numbered as in the SMILES, hydrogens last, from a machine-learned potential, ±0.004 eV)

### C1C[C@H]2CNN[C@@H]2CN1

| conformer | shape | energy above the lowest (eV) |
| --- | --- | --- |
| 1 | C4 on C3 equatorial; N6 on C7 equatorial | 0.000 |
| 2 | C4 on C3 equatorial; N6 on C7 equatorial | 0.218 |
| 3 | C4 on C3 equatorial; N6 on C7 equatorial | 0.226 |

### C/C(=C/N(C)C)[C@]1(Cl)N[C@H]1F

| conformer | shape | energy above the lowest (eV) |
| --- | --- | --- |
| 1 | C2-C3-N4-C5 167°; C1-C2-C7-Cl8 -63° | 0.000 |
| 2 | C2-C3-N4-C5 55°; C1-C2-C7-Cl8 72° | 0.088 |
| 3 | C2-C3-N4-C5 -173°; C1-C2-C7-Cl8 76° | 0.108 |

### C/C(=C/N(C)C)[C@]1(Cl)N[C@@H]1F

| conformer | shape | energy above the lowest (eV) |
| --- | --- | --- |
| 1 | C2-C3-N4-C5 167°; C1-C2-C7-Cl8 -67° | 0.000 |
| 2 | C2-C3-N4-C5 1°; C1-C2-C7-Cl8 84° | 0.036 |
| 3 | C2-C3-N4-C5 5°; C1-C2-C7-Cl8 80° | 0.112 |